Electron affinities of radicals, computed (gas phase, 298.15 K, ±0.5 kcal/mol)

radical: anion, electron affinity (kcal/mol)
CSc1cscc1[S]: CSc1cscc1[S-], 57.0